Deprotonation enthalpies (computed, isolated molecules, 298.15 K, ±0.02 eV):

COC(=O)C1CCCCO1

ion formed: atom; deprotonation enthalpy (eV)
COC(=O)[C-]1CCCCO1: C; 16.146

COC(=O)CCC(=O)c1ccc([N+](=O)[O-])cc1

COC(=O)C[CH-]C(=O)c1ccc([N+](=O)[O-])cc1: C; 14.990
COC(=O)[CH-]CC(=O)c1ccc([N+](=O)[O-])cc1: C; 15.189

CN(C)c1cc(O)oc1N

CN(C)c1cc([O-])oc1N: O; 14.763
CN(C)c1cc(O)oc1[NH-]: N; 15.889